# Reaction enthalpies from bond strengths (calculated, gas phase, 298.15 K, bond dissociation enthalpies in kJ/mol, from a machine-learned potential, ±2 kJ/mol)

CN(C)C(O)(O)CCl + methane (C) -> methanol (CO) + CN(C)C(O)CCl
Broken: O-C in CN(C)C(O)(O)CCl 414, C-H in methane (C) 438
Formed: O-C in methanol (CO) 384, C-H in CN(C)C(O)CCl 392
ΔH = 852 - 776 = 76 kJ/mol

O=Cc1cc(O)on1 + bromine (BrBr) -> Oc1cc(Br)no1 + O=CBr
Broken: C-C in O=Cc1cc(O)on1 419, Br-Br in bromine (BrBr) 192
Formed: C-Br in Oc1cc(Br)no1 346, C-Br in O=CBr 283
ΔH = 611 - 629 = -18 kJ/mol